## Calculated isomers (gas phase, 298.15 K, ±1 kJ/mol)

### C6H6F3NO3

isomer,ΔH relative to the lowest isomer listed (kJ/mol)
NC(=O)CC(=O)/C=C(/O)C(F)(F)F,52
NC(=O)CC(=O)/C=C(\O)C(F)(F)F,0

### C13H15NS

isomer,ΔH relative to the lowest isomer listed (kJ/mol)
C=C[C@H](S/C=C\c1ccncc1)C1CC1,2
C=C[C@H](S/C=C/c1ccncc1)C1CC1,0